Bond strengths of OCC1CC(O)CO1 (computed, isolated molecules, 298.15 K, machine-learned potential, ±1.9 kJ/mol):

bond	radicals formed	bond dissociation enthalpy (kJ/mol)
O-H	[O]C1COC(CO)C1 + [H]	442.5
O-H	[O]CC1CC(O)CO1 + [H]	440.4
C-H	OCC1[CH]C(O)CO1 + [H]	409.6
C-O	[OH] + [CH2]C1CC(O)CO1	405.4
C-H	OCC1C[C](O)CO1 + [H]	403.4
C-O	OCC1C[CH]CO1 + [OH]	395.4
C-H	O[CH]C1CC(O)CO1 + [H]	393.4
C-H	OC[C]1CC(O)CO1 + [H]	392.8
C-H	OCC1CC(O)[CH]O1 + [H]	389.4
C-C	[CH2]O + OC1C[CH]OC1	352.7